# Reaction thermochemistry, computed (isolated molecules, 298.15 K, ±2 kJ/mol)

{"reaction": "C#CCSCC(=O)OC + chlorine (ClCl) ⇌ C#CCSCC(=O)OCCl + hydrogen chloride (Cl)", "reaction_enthalpy_kj_per_mol": -118.3}
{"reaction": "C#CCSCC(=O)OC + hydrogen ([H][H]) ⇌ C=CCSCC(=O)OC", "reaction_enthalpy_kj_per_mol": -181.0}
{"reaction": "C#CCSCC(C)(C)C + chlorine (ClCl) ⇌ C#CC(Cl)SCC(C)(C)C + hydrogen chloride (Cl)", "reaction_enthalpy_kj_per_mol": -106.4}
{"reaction": "C#CCSCC(C)(C)C + methane (C) ⇌ propyne (C#CC) + CSCC(C)(C)C", "reaction_enthalpy_kj_per_mol": 6.4}
{"reaction": "C#CCSCC(C)=O + hydrogen peroxide (OO) ⇌ C#CCS(=O)CC(C)=O + water (O)", "reaction_enthalpy_kj_per_mol": -217.8}
{"reaction": "C#CCSCC(C)=O + water (O) ⇌ C#CCSCC(C)(O)O", "reaction_enthalpy_kj_per_mol": -25.4}
{"reaction": "C#CCSCC(F)(F)F + methane (C) ⇌ C#CCSCC + fluoroform (FC(F)F)", "reaction_enthalpy_kj_per_mol": 30.7}
{"reaction": "C#CCSCC(F)(F)F + chlorine (ClCl) ⇌ C#CC(Cl)SCC(F)(F)F + hydrogen chloride (Cl)", "reaction_enthalpy_kj_per_mol": -101.2}
{"reaction": "C#CCSCC1CC1 + hydrogen ([H][H]) ⇌ C=CCSCC1CC1", "reaction_enthalpy_kj_per_mol": -173.2}
{"reaction": "C#CCSCC1CC1 + hydrogen ([H][H]) ⇌ C#CCSCCCC", "reaction_enthalpy_kj_per_mol": -146.8}
{"reaction": "C#CCSCCC + hydrogen peroxide (OO) ⇌ C#CCS(=O)CCC + water (O)", "reaction_enthalpy_kj_per_mol": -219.6}
{"reaction": "C#CCSCCC + chlorine (ClCl) ⇌ C#CCSCC(C)Cl + hydrogen chloride (Cl)", "reaction_enthalpy_kj_per_mol": -130.9}
{"reaction": "C#CCSCCN + methane (C) ⇌ C#CCSCC + methylamine (CN)", "reaction_enthalpy_kj_per_mol": 22.2}
{"reaction": "C#CCSCCN + hydrogen peroxide (OO) ⇌ C#CCS(=O)CCN + water (O)", "reaction_enthalpy_kj_per_mol": -218.8}
{"reaction": "C#CCSCCO + chlorine (ClCl) ⇌ C#CCSCC(O)Cl + hydrogen chloride (Cl)", "reaction_enthalpy_kj_per_mol": -137.9}
{"reaction": "C#CCSCCO + chlorine (ClCl) ⇌ C#CC(Cl)SCCO + hydrogen chloride (Cl)", "reaction_enthalpy_kj_per_mol": -104.9}